Relaxed molecules, calculated positions (Å). Atoms in the order of the SMILES, hydrogens last

# CC=C=CCS(C)(=O)=O

atom	x (Å)	y (Å)	z (Å)
C1	1.586	3.134	0.095
C2	0.724	2.095	-0.563
C3	0.000	1.221	0.087
C4	-0.704	0.343	0.757
C5	-0.159	-0.996	1.148
S6	-1.017	-2.341	0.349
C7	-0.693	-2.092	-1.368
O8	-2.422	-2.155	0.567
O9	-0.380	-3.560	0.754
H10	2.628	3.007	-0.199
H11	1.519	3.068	1.177
H12	1.280	4.133	-0.212
H13	0.700	2.074	-1.647
H14	-1.729	0.559	1.034
H15	-0.310	-1.208	2.208
H16	0.898	-1.098	0.912
H17	0.379	-2.148	-1.542
H18	-1.202	-2.904	-1.881
H19	-1.098	-1.133	-1.674

Double bonds: C2=C3, C3=C4, S6=O8, S6=O9

# Fc1ccc(/C=C\C=C/Cl)cc1

atom	x (Å)	y (Å)	z (Å)
F1	-4.115	1.291	0.655
C2	-2.899	0.948	0.201
C3	-2.802	0.257	-0.993
C4	-1.540	-0.087	-1.456
C5	-0.387	0.234	-0.732
C6	0.927	-0.154	-1.266
C7	1.987	-0.607	-0.570
C8	2.006	-0.901	0.848
C9	3.092	-1.222	1.559
Cl10	4.686	-1.272	0.901
C11	-0.529	0.954	0.459
C12	-1.785	1.313	0.934
H13	-3.698	0.003	-1.540
H14	-1.445	-0.626	-2.389
H15	1.033	-0.077	-2.342
H16	2.898	-0.817	-1.115
H17	1.068	-0.902	1.388
H18	3.056	-1.475	2.606
H19	0.351	1.262	1.004
H20	-1.905	1.877	1.847

Double bonds: C6=C7, C8=C9
Aromatic bonds: C2:C3, C2:C12, C3:C4, C4:C5, C5:C11, C11:C12